Bonds broken and formed (computed, gas phase, 298.15 K, bond dissociation enthalpies in kJ/mol, from a machine-learned potential, ±1.9 kJ/mol)

O=C(S)CCCl + CCl -> CC(=O)S + ClCCCl: ΔH -8.1 kJ/mol
  broken: C-C in O=C(S)CCCl 335.2, C-Cl in CCl 349.7
  formed: C-C in CC(=O)S 343.0, C-Cl in ClCCCl 350.0